Bond strengths, computed (gas phase, 298.15 K, from a machine-learned potential, ±0.02 eV)

CC(=O)OC1CC(C2CC2)CO1

{"bond": "C-O", "radicals_formed": "CC([O])=O + [CH]1CC(C2CC2)CO1", "bond_dissociation_enthalpy_ev": 3.916}
{"bond": "C-C", "radicals_formed": "methyl radical ([CH3]) + O=[C]OC1CC(C2CC2)CO1", "bond_dissociation_enthalpy_ev": 4.041}
{"bond": "C-H", "radicals_formed": "CC(=O)OC1C[C](C2CC2)CO1 + hydrogen atom ([H])", "bond_dissociation_enthalpy_ev": 4.130}
{"bond": "C-H", "radicals_formed": "CC(=O)OC1CC(C2CC2)[CH]O1 + hydrogen atom ([H])", "bond_dissociation_enthalpy_ev": 4.150}
{"bond": "C-C", "radicals_formed": "CC(=O)OC1C[CH]CO1 + [CH]1CC1", "bond_dissociation_enthalpy_ev": 4.216}
{"bond": "C-O", "radicals_formed": "acetyl radical (C[C]=O) + [O]C1CC(C2CC2)CO1", "bond_dissociation_enthalpy_ev": 4.230}
{"bond": "C-H", "radicals_formed": "CC(=O)O[C]1CC(C2CC2)CO1 + hydrogen atom ([H])", "bond_dissociation_enthalpy_ev": 4.271}
{"bond": "C-H", "radicals_formed": "[CH2]C(=O)OC1CC(C2CC2)CO1 + hydrogen atom ([H])", "bond_dissociation_enthalpy_ev": 4.274}
{"bond": "C-H", "radicals_formed": "CC(=O)OC1[CH]C(C2CC2)CO1 + hydrogen atom ([H])", "bond_dissociation_enthalpy_ev": 4.326}
{"bond": "C-H", "radicals_formed": "CC(=O)OC1CC([C]2CC2)CO1 + hydrogen atom ([H])", "bond_dissociation_enthalpy_ev": 4.630}
{"bond": "C-H", "radicals_formed": "CC(=O)OC1CC(C2[CH]C2)CO1 + hydrogen atom ([H])", "bond_dissociation_enthalpy_ev": 4.725}

CC(=O)OC1CC(CN)CO1

{"bond": "C-C", "radicals_formed": "CC(=O)OC1C[CH]CO1 + [CH2]N", "bond_dissociation_enthalpy_ev": 3.506}
{"bond": "C-N", "radicals_formed": "[CH2]C1COC(OC(C)=O)C1 + amino radical ([NH2])", "bond_dissociation_enthalpy_ev": 3.713}
{"bond": "C-O", "radicals_formed": "CC([O])=O + NCC1C[CH]OC1", "bond_dissociation_enthalpy_ev": 3.912}
{"bond": "C-H", "radicals_formed": "CC(=O)OC1CC([CH]N)CO1 + hydrogen atom ([H])", "bond_dissociation_enthalpy_ev": 4.002}
{"bond": "C-C", "radicals_formed": "methyl radical ([CH3]) + NCC1COC(O[C]=O)C1", "bond_dissociation_enthalpy_ev": 4.042}
{"bond": "C-H", "radicals_formed": "CC(=O)OC1CC(CN)[CH]O1 + hydrogen atom ([H])", "bond_dissociation_enthalpy_ev": 4.147}
{"bond": "C-O", "radicals_formed": "acetyl radical (C[C]=O) + NCC1COC([O])C1", "bond_dissociation_enthalpy_ev": 4.209}
{"bond": "C-H", "radicals_formed": "CC(=O)OC1C[C](CN)CO1 + hydrogen atom ([H])", "bond_dissociation_enthalpy_ev": 4.214}
{"bond": "C-H", "radicals_formed": "CC(=O)O[C]1CC(CN)CO1 + hydrogen atom ([H])", "bond_dissociation_enthalpy_ev": 4.263}
{"bond": "C-H", "radicals_formed": "[CH2]C(=O)OC1CC(CN)CO1 + hydrogen atom ([H])", "bond_dissociation_enthalpy_ev": 4.286}
{"bond": "C-H", "radicals_formed": "CC(=O)OC1[CH]C(CN)CO1 + hydrogen atom ([H])", "bond_dissociation_enthalpy_ev": 4.331}
{"bond": "N-H", "radicals_formed": "CC(=O)OC1CC(C[NH])CO1 + hydrogen atom ([H])", "bond_dissociation_enthalpy_ev": 4.334}

CC(=O)OC1CC(CO)CO1

{"bond": "C-C", "radicals_formed": "CC(=O)OC1C[CH]CO1 + [CH2]O", "bond_dissociation_enthalpy_ev": 3.705}
{"bond": "C-O", "radicals_formed": "CC([O])=O + OCC1C[CH]OC1", "bond_dissociation_enthalpy_ev": 3.917}
{"bond": "C-C", "radicals_formed": "methyl radical ([CH3]) + O=[C]OC1CC(CO)CO1", "bond_dissociation_enthalpy_ev": 4.037}
{"bond": "C-O", "radicals_formed": "[CH2]C1COC(OC(C)=O)C1 + hydroxyl radical ([OH])", "bond_dissociation_enthalpy_ev": 4.097}
{"bond": "C-H", "radicals_formed": "CC(=O)OC1CC([CH]O)CO1 + hydrogen atom ([H])", "bond_dissociation_enthalpy_ev": 4.137}
{"bond": "C-H", "radicals_formed": "CC(=O)OC1CC(CO)[CH]O1 + hydrogen atom ([H])", "bond_dissociation_enthalpy_ev": 4.157}
{"bond": "C-O", "radicals_formed": "acetyl radical (C[C]=O) + [O]C1CC(CO)CO1", "bond_dissociation_enthalpy_ev": 4.207}
{"bond": "C-H", "radicals_formed": "CC(=O)O[C]1CC(CO)CO1 + hydrogen atom ([H])", "bond_dissociation_enthalpy_ev": 4.267}
{"bond": "C-H", "radicals_formed": "[CH2]C(=O)OC1CC(CO)CO1 + hydrogen atom ([H])", "bond_dissociation_enthalpy_ev": 4.274}
{"bond": "C-H", "radicals_formed": "CC(=O)OC1C[C](CO)CO1 + hydrogen atom ([H])", "bond_dissociation_enthalpy_ev": 4.289}
{"bond": "C-H", "radicals_formed": "CC(=O)OC1[CH]C(CO)CO1 + hydrogen atom ([H])", "bond_dissociation_enthalpy_ev": 4.346}
{"bond": "O-H", "radicals_formed": "CC(=O)OC1CC(C[O])CO1 + hydrogen atom ([H])", "bond_dissociation_enthalpy_ev": 4.593}